Enthalpies of isomers, computed (gas phase, 298.15 K):

**C8H12N4 (±2 kJ/mol)**

| isomer | enthalpy above the lowest of these (kJ/mol) |
| --- | --- |
| NCNc1cnc2c(n1)CCC2 | 0 |
| c1ncc2c(n1)NCNCCC2 | 28 |
| NN[C@@H]1CNCc2cnccc21 | 124 |
| c1nnnc2c1CCNCCC2 | 194 |
| c1nnc2c(n1)CCCNCC2 | 125 |
| c1nnnc2c1CCCCNC2 | 213 |

**C12H18N4O3S2 (±1.3 kJ/mol)**

| isomer | enthalpy above the lowest of these (kJ/mol) |
| --- | --- |
| CC(=O)N[C@@]1(C#N)CCC[C@@H]2S[C@@](N)(O/C=N/O)SC[C@H]21 | 9 |
| CC(=O)N[C@@]1(C#N)CCC[C@@H]2S[C@@](N)(O/C=N/O)SC[C@@H]21 | 22 |
| CC(=O)N[C@@]1(C#N)CCC[C@H]2S[C@@](N)(O/C=N\O)SC[C@@H]21 | 0 |
| CC(=O)N[C@@]1(C#N)CCC[C@@H]2S[C@@](N)(O/C=N\O)SC[C@H]21 | 26 |

**C10H13FO3S (±1 kJ/mol)**

| isomer | enthalpy above the lowest of these (kJ/mol) |
| --- | --- |
| C[S@@](=O)[C@H](O)[C@@H](O)Cc1ccc(F)cc1 | 0 |
| C[S@@](=O)[C@@H](O)[C@H](O)Cc1ccc(F)cc1 | 5 |
| C[S@@](=O)[C@H](O)[C@H](O)Cc1ccc(F)cc1 | 9 |
| C[S@@](=O)[C@@H](O)[C@@H](O)Cc1ccc(F)cc1 | 8 |